Computed enthalpies of isomers (gas phase, 298.15 K):

C8H16F2N2 (±0.5 kcal/mol)

isomer: ΔH relative to the lowest isomer listed (kcal/mol)
NN[C@H]1CCCCC[C@@H]1C(F)F: 21.1
CN(CC(F)F)[C@H]1CCCNC1: 15.5
CC1(NNC(F)F)CCCCC1: 10.0
NCC1([C@H](N)C(F)F)CCCC1: 0.0

C11H11Cl (±0.2 kcal/mol)

C=C(C)/C=C\c1ccc(Cl)cc1: 5.9
C=C(C)/C=C/c1ccc(Cl)cc1: 0.0

C16H23N3S2 (±0.3 kcal/mol)

c1ccc(S[C@H]2CCCN[C@@]34CCCS[C@H]3CN[C@H]24)nc1: 12.3
c1ccc(S[C@H]2CCCN[C@]34CCCS[C@H]3CN[C@@H]24)nc1: 1.1
c1ccc(S[C@H]2CCCN[C@]34CCCS[C@@H]3CN[C@H]24)nc1: 1.1
c1ccc(S[C@H]2CCCN[C@]34CCCS[C@H]3CN[C@H]24)nc1: 0.0

C7H12BClN4O4 (±0.3 kcal/mol)

COB(O)CNc1nc(CN/C=N\O)c(Cl)o1: 0.2
COB(O)CNc1nc(CN/C=N/O)c(Cl)o1: 0.0